Computed bonds broken and formed (isolated molecules, 298.15 K, bond dissociation enthalpies in kcal/mol, ±0.7 kcal/mol):

C#Cc1cccc(OCc2ccccc2)c1 + ClCl → Cl + C#Cc1cccc(OCc2ccc(Cl)cc2)c1; broken H-C in C#Cc1cccc(OCc2ccccc2)c1 113.0, Cl-Cl in ClCl 57.8; formed H-Cl in Cl 103.0, C-Cl in C#Cc1cccc(OCc2ccc(Cl)cc2)c1 97.0; ΔH 170.8 - 200.0 = -29.2 kcal/mol